## Electron affinities of radicals, computed (gas phase, 298.15 K, from a machine-learned potential, ±2 kJ/mol)

radical	anion	electron affinity (kJ/mol)
[NH]CCC(=O)c1cccc(C(F)(F)F)c1	[NH-]CCC(=O)c1cccc(C(F)(F)F)c1	148
NC[CH]C(=O)c1cccc(C(F)(F)F)c1	NC[CH-]C(=O)c1cccc(C(F)(F)F)c1	239
[NH]CCC(=O)c1cccc(C(N)=O)c1	[NH-]CCC(=O)c1cccc(C(N)=O)c1	202
NC[CH]C(=O)c1cccc(C(N)=O)c1	NC[CH-]C(=O)c1cccc(C(N)=O)c1	238
[NH]C(=O)c1cccc(C(=O)CCN)c1	[NH-]C(=O)c1cccc(C(=O)CCN)c1	321
[NH]CCC(=O)c1cccc(C2CC2)c1	[NH-]CCC(=O)c1cccc(C2CC2)c1	136
NC[CH]C(=O)c1cccc(C2CC2)c1	NC[CH-]C(=O)c1cccc(C2CC2)c1	207
[NH]CCC(=O)c1cccc(C=O)c1	[NH-]CCC(=O)c1cccc(C=O)c1	150
NC[CH]C(=O)c1cccc(C=O)c1	NC[CH-]C(=O)c1cccc(C=O)c1	234
[NH]CCC(=O)c1cccc(CN)c1	[NH-]CCC(=O)c1cccc(CN)c1	145
NC[CH]C(=O)c1cccc(CN)c1	NC[CH-]C(=O)c1cccc(CN)c1	222
[NH]Cc1cccc(C(=O)CCN)c1	[NH-]Cc1cccc(C(=O)CCN)c1	130
[NH]CCC(=O)c1cccc(CO)c1	[NH-]CCC(=O)c1cccc(CO)c1	130
NC[CH]C(=O)c1cccc(CO)c1	NC[CH-]C(=O)c1cccc(CO)c1	216
NCCC(=O)c1cccc(C[O])c1	NCCC(=O)c1cccc(C[O-])c1	239